**Bond dissociation enthalpies, calculated (isolated molecules, 298.15 K, some bonds left out, ±2 kJ/mol)**

**CN(C)c1nnc(Br)[nH]1**

bond: radicals formed, bond dissociation enthalpy (kJ/mol)
- C-N: C[N]C + Brc1nn[c][nH]1, 439
- C-H: [CH2]N(C)c1nnc(Br)[nH]1 + hydrogen atom ([H]), 385
- C-Br: CN(C)c1nn[c][nH]1 + bromine atom ([Br]), 352
- N-H: CN(C)C1=NN=C(Br)[N]1 + hydrogen atom ([H]), 325

**CC(=O)CC(CC=O)P(C)C**

- C-H: [CH2]P(C)C(CC=O)CC(C)=O + hydrogen atom ([H]), 407
- C-H: [CH2]C(=O)CC(CC=O)P(C)C + hydrogen atom ([H]), 407
- C-H: CC(=O)C[C](CC=O)P(C)C + hydrogen atom ([H]), 389
- C-H: CC(=O)CC(C[C]=O)P(C)C + hydrogen atom ([H]), 375
- C-H: CC(=O)[CH]C(CC=O)P(C)C + hydrogen atom ([H]), 374
- C-H: CC(=O)CC([CH]C=O)P(C)C + hydrogen atom ([H]), 370
- C-C: methyl radical ([CH3]) + CP(C)C(C[C]=O)CC=O, 357
- C-C: acetyl radical (C[C]=O) + [CH2]C(CC=O)P(C)C, 345
- C-C: [CH2]C(CC(C)=O)P(C)C + formyl radical ([CH]=O), 344
- C-C: [CH2]C(C)=O + CP(C)[CH]CC=O, 327
- C-C: CC(=O)C[CH]P(C)C + [CH2]C=O, 323
- C-P: C[P]C(CC=O)CC(C)=O + methyl radical ([CH3]), 311
- C-P: CC(=O)C[CH]CC=O + C[P]C, 293

**COc1ccc(C(O)=CC(C)=O)cc1**

- C-H: COc1ccc(C(O)=[C]C(C)=O)cc1 + hydrogen atom ([H]), 482
- C-O: COc1ccc([C]=CC(C)=O)cc1 + hydroxyl radical ([OH]), 476
- C-H: COc1[c]cc(C(O)=CC(C)=O)cc1 + hydrogen atom ([H]), 472
- C-H: COc1c[c]c(C(O)=CC(C)=O)cc1 + hydrogen atom ([H]), 467
- C-C: [CH]=C(O)c1ccc(OC)cc1 + acetyl radical (C[C]=O), 462
- C-O: methoxy radical (C[O]) + CC(=O)C=C(O)c1cc[c]cc1, 430
- C-H: [CH2]Oc1ccc(C(O)=CC(C)=O)cc1 + hydrogen atom ([H]), 410
- C-H: [CH2]C(=O)C=C(O)c1ccc(OC)cc1 + hydrogen atom ([H]), 400
- O-H: COc1ccc(C([O])=CC(C)=O)cc1 + hydrogen atom ([H]), 397
- C-C: COc1ccc(C(O)=C[C]=O)cc1 + methyl radical ([CH3]), 372
- C-O: methyl radical ([CH3]) + CC(=O)C=C(O)c1ccc([O])cc1, 269